Isomers of C8H12O5, computed (gas phase, 298.15 K, ±0.2 kcal/mol):

isomer: enthalpy above the lowest of these (kcal/mol)
- O=C(O)C/C(O)=C\C(=O)CCCO: 6.3
- O=C(O)C/C(O)=C/C(=O)CCCO: 0.0